Deprotonation enthalpies (computed, gas phase, 298.15 K, ±2 kJ/mol)

**O=Cc1cccc(CCS)c1**

| ion formed | atom | deprotonation enthalpy (kJ/mol) |
| --- | --- | --- |
| O=Cc1cccc(CC[S-])c1 | S | 1447.7 |

**O=[N+]([O-])CCc1cccc(-c2ccccc2)c1**

| ion formed | atom | deprotonation enthalpy (kJ/mol) |
| --- | --- | --- |
| O=[N+]([O-])[CH-]Cc1cccc(-c2ccccc2)c1 | C | 1466.0 |